Reaction thermochemistry (calculated, gas phase, 298.15 K, ±0.8 kcal/mol):

reaction                                                                                                                    type                                                reaction enthalpy (kcal/mol)
CC(=O)Nc1noc(NN)n1 + O (water) → CC(=O)O (acetic acid) + NNc1nc(N)no1                                                       hydrolysis of the C(=O)-N bond                      -1.1
CC(=O)Nc1noc(NN)n1 + C (methane) → CC (ethane) + NNc1nc(NC=O)no1                                                            exchange of groups with methane                     8.5
CC(=O)Nc1occ2ccc(C(F)(F)F)cc12 + O[N+](=O)[O-] (nitric acid) → CC(=O)Nc1occ2cc([N+](=O)[O-])c(C(F)(F)F)cc12 + O (water)     nitration of the aromatic ring with nitric acid     -22.0
CC(=O)Nc1occ2ccc(C(F)(F)F)cc12 + O (water) → CC(=O)O (acetic acid) + Nc1occ2ccc(C(F)(F)F)cc12                               hydrolysis of the C(=O)-N bond                      0.6
CC(=O)Nc1scnc1C(C)=O + [H][H] (hydrogen) → CC(=O)Nc1scnc1C(C)O                                                              hydrogenation of the C=O bond                       -7.0
CC(=O)Nc1scnc1C(C)=O + C#N (hydrogen cyanide) → CC(=O)Nc1scnc1C(C)(O)C#N                                                    addition of hydrogen cyanide to the carbonyl group  -2.1
CC(=O)Nc1snnc1CF + ClCl (chlorine) → CC(=O)Nc1snnc1C(F)Cl + Cl (hydrogen chloride)                                          chlorination of a saturated carbon                  -30.1
CC(=O)Nc1snnc1CF + C (methane) → CC (ethane) + O=CNc1snnc1CF                                                                exchange of groups with methane                     9.9
CC(=O)OB(O)N(CN)c1nnno1 + C (methane) → CC (ethane) + NCN(B(O)OC=O)c1nnno1                                                  exchange of groups with methane                     11.6
CC(=O)OB(O)N(CN)c1nnno1 + ClCl (chlorine) → NCN(B(O)OC(=O)CCl)c1nnno1 + Cl (hydrogen chloride)                              chlorination of a saturated carbon                  -22.2
CC(=O)OC(=O)C(N)=C(O)C1(COC(=O)CN)Cc2snnc2N1 + Br (hydrogen bromide) → CC(=O)OC(=O)C(N)C(O)(Br)C1(COC(=O)CN)Cc2snnc2N1      addition of hydrogen bromide to the C=C bond        -4.4
CC(=O)OC(=O)C(N)=C(O)C1(COC(=O)CN)Cc2snnc2N1 + C=CC=C (1,3-butadiene) → CC(=O)OC(=O)C1(N)CC=CCC1(O)C1(COC(=O)CN)Cc2snnc2N1  Diels-Alder reaction with 1,3-butadiene             -31.3